Enthalpies of isomers, calculated (isolated molecules, 298.15 K)

C3H4FNO (±0.3 kcal/mol)

isomer: ΔH relative to the lowest isomer listed (kcal/mol)
O=C1NC[C@H]1F: 0.0
N#CCOCF: 4.7

C11H20O (±0.2 kcal/mol)

C=CC[C@@H]1CC[C@@H](CCO)CC1: 0.0
C=CC[C@@H]1CC[C@H](CCO)CC1: 5.6

C11H10N2O3 (±0.7 kcal/mol)

COC(=O)c1cccc2cc(C(N)=O)[nH]c12: 0.0
CC(=O)Oc1cccc2cc(C(N)=O)[nH]c12: 4.8
COC(=O)c1cc(Oc2ccccc2)n[nH]1: 47.9
CC(=O)Oc1cc(Oc2ccccc2)[nH]n1: 50.3

C5H8F2O (±0.18 kcal/mol)

FC/C=C/OCCF: 0.0
FC/C=C\OCCF: 1.9